# Calculated enthalpies of homolysis of ON1CCC(C2CC2)C1 (gas phase, 298.15 K, from a machine-learned potential, ±0.02 eV)

bond: radicals formed, enthalpy of homolysis (eV)
N-O: [OH] + C1CC(C2CC2)C[N]1, 2.576
O-H: [O]N1CCC(C2CC2)C1 + [H], 3.190
C-H: ON1[CH]CC(C2CC2)C1 + [H], 4.022
C-H: ON1[CH]C(C2CC2)CC1 + [H], 4.037
C-H: ON1CC[C](C2CC2)C1 + [H], 4.086
C-C: ON1C[CH]CC1 + [CH]1CC1, 4.175
C-H: ON1C[CH]C(C2CC2)C1 + [H], 4.236
C-H: ON1CCC([C]2CC2)C1 + [H], 4.593
C-H: ON1CCC(C2[CH]C2)C1 + [H], 4.709